Calculated conformers of C[C@@H](O)[C@H](O)Cc1ccc(Cl)cc1 (isolated molecules, atoms numbered as in the SMILES, hydrogens last, machine-learned potential, ±0.1 kcal/mol):

| conformer | shape | ΔE (kcal/mol) |
| --- | --- | --- |
| 1 | C1-C2-O3-H18 169°; C1-C2-C4-O5 -176°; C2-C4-O5-H20 175°; C2-C4-C6-C7 177°; C4-C6-C7-C8 82°; hydrogen bond O3-H···O5 2.17 Å | 0.00 |
| 2 | C1-C2-O3-H18 71°; C1-C2-C4-O5 -65°; C2-C4-O5-H20 -172°; C2-C4-C6-C7 177°; C4-C6-C7-C8 82° | 0.38 |
| 3 | C1-C2-O3-H18 -166°; C1-C2-C4-O5 -75°; C2-C4-O5-H20 -30°; C2-C4-C6-C7 57°; C4-C6-C7-C8 78°; hydrogen bond O5-H···O3 2.07 Å | 0.68 |
| 4 | C1-C2-O3-H18 -70°; C1-C2-C4-O5 -176°; C2-C4-O5-H20 43°; C2-C4-C6-C7 51°; C4-C6-C7-C8 -114°; hydrogen bond O5-H···O3 2.13 Å | 0.85 |
| 5 | C1-C2-O3-H18 163°; C1-C2-C4-O5 -170°; C2-C4-O5-H20 -75°; C2-C4-C6-C7 66°; C4-C6-C7-C8 87°; hydrogen bond O3-H···O5 2.16 Å | 0.92 |